Computed enthalpies of isomers of C11H13FO2S (gas phase, 298.15 K, ±0.7 kcal/mol):

| isomer | relative enthalpy (kcal/mol) |
| --- | --- |
| C[C@H](Cc1ccc(F)cc1)OC(=O)CS | 0.0 |
| COCCC(=O)SCc1ccc(F)cc1 | 18.3 |
| COCCSC(=O)Cc1ccc(F)cc1 | 18.6 |